Calculated reaction thermochemistry (isolated molecules, 298.15 K, from a machine-learned potential, ±0.02 eV)

reaction	reaction enthalpy (eV)	ΔG (eV)	log10 K
C=COC(C#N)C=C + O (water) ⇌ C=CC(C#N)OCCO	-0.316	0.154	-2.6
C=COC(C#N)C=C + C (methane) ⇌ C#N (hydrogen cyanide) + C=COC(C)C=C	0.133	0.114	-1.9
C=COC(C#N)C=C + ClCl (chlorine) ⇌ C=COC(Cl)(C#N)C=C + Cl (hydrogen chloride)	-1.142	-1.136	19.2
C=COC(C#N)C=C + O (water) ⇌ C=COC(C=C)C(N)=O	-0.983	-0.490	8.3
C=COC(C#N)C=C + Cl (hydrogen chloride) ⇌ C=CC(C#N)OCCCl	-0.501	-0.054	0.9
C=COC(C#N)C=C + BrBr (bromine) ⇌ C=COC(C#N)C(Br)CBr	-1.203	-0.706	11.9
C=COC(C#N)C=C + BrBr (bromine) ⇌ C=CC(C#N)OC(Br)CBr	-1.213	-0.732	12.4
C=COC(C#N)C=C + [H][H] (hydrogen) ⇌ C=COC(C#N)CC	-1.432	-1.060	17.9